**Computed vibrations (gas phase, harmonic)**

C/N=C(/C)C[C@H]1CO1, C6H11NO:

Vibrational wavenumbers, cm⁻¹: 69, 96, 103, 159, 182, 281, 297, 349, 403, 436, 549, 643, 761, 829, 855, 918, 959, 997, 1028, 1072, 1082, 1106, 1116, 1164, 1174, 1182, 1223, 1288, 1300, 1355, 1408, 1432, 1442, 1480, 1485, 1493, 1504, 1521, 1533, 1716, 3014, 3035, 3048, 3077, 3096, 3102, 3114, 3127, 3130, 3156, 3211
Zero-point energy: 103.1 kcal/mol
Entropy at 298.15 K (vibrations below 60 cm^-1 counted as 60): 388.6 J/(mol K)
Rotational constants (GHz): 2.824, 1.706, 1.340

CC(=O)N/C=C/CCCl, C6H10ClNO:

Vibrational wavenumbers, cm⁻¹: 31, 36, 62, 86, 117, 151, 224, 294, 353, 365, 482, 508, 518, 619, 638, 693, 830, 839, 945, 983, 991, 1009, 1033, 1058, 1133, 1169, 1205, 1238, 1266, 1311, 1322, 1344, 1377, 1407, 1475, 1478, 1491, 1497, 1541, 1733, 1766, 3034, 3056, 3078, 3093, 3134, 3155, 3157, 3159, 3213, 3647
Zero-point energy: 97.7 kcal/mol
Entropy at 298.15 K (vibrations below 60 cm^-1 counted as 60): 436.6 J/(mol K)
Rotational constants (GHz): 3.987, 0.417, 0.391

CC(=O)N/C=C\CCCl, C6H10ClNO:

Vibrational wavenumbers, cm⁻¹: 38, 52, 56, 92, 141, 147, 245, 270, 366, 417, 518, 566, 596, 612, 645, 685, 756, 856, 927, 979, 988, 998, 1046, 1058, 1065, 1138, 1209, 1245, 1267, 1299, 1335, 1358, 1402, 1422, 1477, 1489, 1492, 1496, 1533, 1723, 1770, 3034, 3054, 3076, 3092, 3130, 3155, 3165, 3187, 3226, 3630
Zero-point energy: 98.0 kcal/mol
Entropy at 298.15 K (vibrations below 60 cm^-1 counted as 60): 431.1 J/(mol K)
Rotational constants (GHz): 2.214, 0.737, 0.596

C=C[C@H]1CCC[C@H]1S, C7H12S:

Vibrational wavenumbers, cm⁻¹: 73, 82, 123, 195, 243, 293, 311, 370, 458, 604, 634, 686, 718, 791, 849, 878, 914, 930, 938, 982, 1004, 1030, 1038, 1060, 1115, 1157, 1187, 1223, 1240, 1267, 1290, 1298, 1316, 1328, 1333, 1344, 1366, 1467, 1491, 1497, 1519, 1690, 2705, 3012, 3049, 3062, 3072, 3097, 3098, 3108, 3123, 3140, 3150, 3235
Zero-point energy: 108.9 kcal/mol
Entropy at 298.15 K (vibrations below 60 cm^-1 counted as 60): 386.0 J/(mol K)
Rotational constants (GHz): 2.225, 1.440, 1.057

CN(CC=O)C(=O)Cc1cccs1, C9H11NO2S:

Vibrational wavenumbers, cm⁻¹: 27, 36, 45, 59, 100, 123, 149, 157, 224, 269, 332, 344, 416, 451, 482, 544, 578, 595, 667, 707, 713, 722, 751, 786, 824, 847, 871, 897, 913, 957, 1024, 1060, 1083, 1097, 1130, 1150, 1183, 1208, 1253, 1280, 1315, 1343, 1380, 1397, 1406, 1434, 1446, 1479, 1482, 1484, 1512, 1536, 1577, 1723, 1791, 2933, 3038, 3044, 3069, 3108, 3110, 3123, 3158, 3200, 3224, 3254
Zero-point energy: 118.1 kcal/mol
Entropy at 298.15 K (vibrations below 60 cm^-1 counted as 60): 486.1 J/(mol K)
Rotational constants (GHz): 1.738, 0.382, 0.357

CC(C)Nc1cc(C(C)C)c(C(=O)O)c(F)n1, C12H17FN2O2:

Vibrational wavenumbers, cm⁻¹: 36, 40, 49, 67, 91, 103, 124, 175, 212, 225, 233, 239, 242, 260, 270, 280, 286, 323, 357, 372, 406, 426, 435, 458, 485, 552, 591, 605, 618, 672, 704, 707, 754, 785, 816, 851, 860, 882, 935, 937, 956, 969, 979, 1010, 1057, 1106, 1133, 1144, 1164, 1187, 1194, 1208, 1223, 1247, 1288, 1332, 1341, 1372, 1383, 1395, 1399, 1405, 1414, 1421, 1423, 1435, 1491, 1491, 1496, 1497, 1504, 1514, 1516, 1518, 1530, 1550, 1610, 1665, 1778, 3031, 3032, 3033, 3036, 3086, 3090, 3104, 3106, 3117, 3117, 3118, 3131, 3134, 3141, 3201, 3633, 3768
Zero-point energy: 176.8 kcal/mol
Entropy at 298.15 K (vibrations below 60 cm^-1 counted as 60): 562.3 J/(mol K)
Rotational constants (GHz): 0.703, 0.294, 0.225